**Computed interaction energies (isolated molecules, molecules kept rigid in the shapes that they have in contact, zero with the same shapes far apart, from a machine-learned potential, ±0.1 kcal/mol)**

CO[C@@H]1C=N1 and CC=O, N···C

| distance (Å) | interaction energy (kcal/mol) |
| --- | --- |
| 2.58 | -2.7 |
| 2.78 | -4.7 |
| 2.98 | -5.1 |
| 3.18 | -4.9 |
| 3.38 | -4.3 |
| 3.68 | -3.4 |
| 3.98 | -2.6 |
| 4.48 | -1.7 |
| 4.98 | -1.1 |
| 5.98 | -0.5 |
| 6.98 | -0.3 |
| 8.98 | -0.1 |

C=C(C)[C@@H](O)Cl and Cc1ccccc1, Cl···C

| distance (Å) | interaction energy (kcal/mol) |
| --- | --- |
| 3.28 | -3.4 |
| 3.48 | -6.3 |
| 3.68 | -7.0 |
| 3.88 | -6.6 |
| 4.08 | -5.8 |
| 4.38 | -4.6 |
| 4.68 | -3.5 |
| 5.18 | -2.2 |
| 5.68 | -1.4 |
| 6.68 | -0.6 |
| 7.68 | -0.3 |
| 9.68 | -0.1 |